Bond lengths and angles (computed, isolated molecules, atoms numbered as in the SMILES, hydrogens last)

**C=C(C)[C@@H]1C=CCC[C@@H]1C(C)C**

bond: length (Å)
C1=C2: 1.336
C2-C3: 1.502
C2-C4: 1.519
C4-C5: 1.508
C5=C6: 1.334
C6-C7: 1.498
C7-C8: 1.525
C8-C9: 1.530
C9-C10: 1.537
C10-C11: 1.527
C10-C12: 1.527
C9-C4: 1.547
C1-H13: 1.082
C1-H14: 1.082
C3-H15: 1.088
C3-H16: 1.090
C3-H17: 1.091
C4-H18: 1.093
C5-H19: 1.084
C6-H20: 1.084
C7-H21: 1.095
C7-H22: 1.092
C8-H23: 1.089
C8-H24: 1.090
C9-H25: 1.099
C10-H26: 1.095
C11-H27: 1.090
C11-H28: 1.088
C11-H29: 1.093
C12-H30: 1.090
C12-H31: 1.093
C12-H32: 1.087

angle: value (degrees)
C1-C2-C3: 120.6
C1-C2-C4: 120.1
C3-C2-C4: 119.2
C2-C4-C5: 109.3
C2-C4-C9: 116.2
C5-C4-C9: 111.4
C4-C5-C6: 124.5
C5-C6-C7: 123.1
C6-C7-C8: 112.1
C7-C8-C9: 111.3
C8-C9-C10: 114.2
C8-C9-C4: 111.4
C10-C9-C4: 112.5
C9-C10-C11: 112.3

**C=C(C)[C@@H]1C=CCC[C@H]1C(C)C**

bond: length (Å)
C1=C2: 1.335
C2-C3: 1.501
C2-C4: 1.511
C4-C5: 1.512
C5=C6: 1.334
C6-C7: 1.500
C7-C8: 1.524
C8-C9: 1.528
C9-C10: 1.536
C10-C11: 1.525
C10-C12: 1.525
C9-C4: 1.537
C1-H13: 1.082
C1-H14: 1.082
C3-H15: 1.088
C3-H16: 1.092
C3-H17: 1.091
C4-H18: 1.095
C5-H19: 1.084
C6-H20: 1.084
C7-H21: 1.095
C7-H22: 1.092
C8-H23: 1.091
C8-H24: 1.093
C9-H25: 1.097
C10-H26: 1.094
C11-H27: 1.091
C11-H28: 1.091
C11-H29: 1.090
C12-H30: 1.090
C12-H31: 1.091
C12-H32: 1.090

angle: value (degrees)
C1-C2-C3: 121.7
C1-C2-C4: 121.1
C3-C2-C4: 117.2
C2-C4-C5: 110.1
C2-C4-C9: 113.0
C5-C4-C9: 110.4
C4-C5-C6: 123.9
C5-C6-C7: 123.0
C6-C7-C8: 111.3
C7-C8-C9: 110.6
C8-C9-C10: 114.2
C8-C9-C4: 108.6
C10-C9-C4: 112.6
C9-C10-C11: 111.3

**C=C(C)[C@@H]1C=CCC[C@H]1C1CCC1**

bond: length (Å)
C1=C2: 1.335
C2-C3: 1.501
C2-C4: 1.515
C4-C5: 1.503
C5=C6: 1.335
C6-C7: 1.499
C7-C8: 1.524
C8-C9: 1.527
C9-C10: 1.517
C10-C11: 1.547
C11-C12: 1.544
C12-C13: 1.545
C9-C4: 1.544
C13-C10: 1.548
C1-H14: 1.082
C1-H15: 1.081
C3-H16: 1.088
C3-H17: 1.092
C3-H18: 1.091
C4-H19: 1.098
C5-H20: 1.084
C6-H21: 1.084
C7-H22: 1.092
C7-H23: 1.095
C8-H24: 1.091
C8-H25: 1.092
C9-H26: 1.095
C10-H27: 1.093
C11-H28: 1.092
C11-H29: 1.088
C12-H30: 1.089
C12-H31: 1.088
C13-H32: 1.088
C13-H33: 1.092

angle: value (degrees)
C1-C2-C3: 121.9
C1-C2-C4: 122.8
C3-C2-C4: 115.3
C2-C4-C5: 113.0
C2-C4-C9: 111.3
C5-C4-C9: 111.3
C4-C5-C6: 124.3
C5-C6-C7: 123.3
C6-C7-C8: 111.4
C7-C8-C9: 111.6
C8-C9-C10: 112.0
C8-C9-C4: 110.1
C10-C9-C4: 111.0
C9-C10-C11: 118.3

**C=C(C)[C@@H]1C=CCC[C@H]1CC**

bond: length (Å)
C1=C2: 1.335
C2-C3: 1.501
C2-C4: 1.512
C4-C5: 1.511
C5=C6: 1.334
C6-C7: 1.500
C7-C8: 1.523
C8-C9: 1.526
C9-C10: 1.526
C10-C11: 1.523
C9-C4: 1.537
C1-H12: 1.082
C1-H13: 1.082
C3-H14: 1.088
C3-H15: 1.091
C3-H16: 1.091
C4-H17: 1.097
C5-H18: 1.084
C6-H19: 1.083
C7-H20: 1.095
C7-H21: 1.092
C8-H22: 1.095
C8-H23: 1.090
C9-H24: 1.097
C10-H25: 1.095
C10-H26: 1.092
C11-H27: 1.089
C11-H28: 1.089
C11-H29: 1.091

angle: value (degrees)
C1-C2-C3: 121.7
C1-C2-C4: 121.0
C3-C2-C4: 117.3
C2-C4-C5: 109.9
C2-C4-C9: 113.0
C5-C4-C9: 111.2
C4-C5-C6: 124.0
C5-C6-C7: 122.9
C6-C7-C8: 111.2
C7-C8-C9: 111.1
C8-C9-C10: 112.8
C8-C9-C4: 109.1
C10-C9-C4: 111.0
C9-C10-C11: 113.9

**C=C(C)[C@@H]1C=CCC[C@@H]1CC#N**

bond: length (Å)
C1=C2: 1.335
C2-C3: 1.501
C2-C4: 1.512
C4-C5: 1.506
C5=C6: 1.335
C6-C7: 1.499
C7-C8: 1.524
C8-C9: 1.528
C9-C10: 1.536
C10-C11: 1.462
C11#N12: 1.156
C9-C4: 1.544
C1-H13: 1.082
C1-H14: 1.081
C3-H15: 1.088
C3-H16: 1.092
C3-H17: 1.091
C4-H18: 1.098
C5-H19: 1.083
C6-H20: 1.083
C7-H21: 1.095
C7-H22: 1.091
C8-H23: 1.090
C8-H24: 1.092
C9-H25: 1.091
C10-H26: 1.091
C10-H27: 1.089

angle: value (degrees)
C1-C2-C3: 121.4
C1-C2-C4: 123.2
C3-C2-C4: 115.4
C2-C4-C5: 113.8
C2-C4-C9: 111.9
C5-C4-C9: 110.9
C4-C5-C6: 124.1
C5-C6-C7: 123.3
C6-C7-C8: 111.3
C7-C8-C9: 111.6
C8-C9-C10: 111.9
C8-C9-C4: 109.3
C10-C9-C4: 110.6
C9-C10-C11: 111.8

**C=C(C)[C@@H]1C=CCC[C@H]1CO**

bond: length (Å)
C1=C2: 1.337
C2-C3: 1.501
C2-C4: 1.514
C4-C5: 1.512
C5=C6: 1.334
C6-C7: 1.500
C7-C8: 1.523
C8-C9: 1.526
C9-C10: 1.522
C10-O11: 1.417
C9-C4: 1.538
C1-H12: 1.082
C1-H13: 1.082
C3-H14: 1.088
C3-H15: 1.091
C3-H16: 1.090
C4-H17: 1.098
C5-H18: 1.084
C6-H19: 1.083
C7-H20: 1.094
C7-H21: 1.092
C8-H22: 1.094
C8-H23: 1.091
C9-H24: 1.095
C10-H25: 1.090
C10-H26: 1.097
O11-H27: 0.961

angle: value (degrees)
C1-C2-C3: 121.8
C1-C2-C4: 120.9
C3-C2-C4: 117.3
C2-C4-C5: 109.6
C2-C4-C9: 113.8
C5-C4-C9: 111.0
C4-C5-C6: 124.1
C5-C6-C7: 123.0
C6-C7-C8: 111.1
C7-C8-C9: 111.1
C8-C9-C10: 110.4
C8-C9-C4: 109.2
C10-C9-C4: 112.3
C9-C10-O11: 114.1